## Electron affinities of radicals (calculated, gas phase, 298.15 K, machine-learned potential, ±0.5 kcal/mol)

radical	anion	electron affinity (kcal/mol)
CSCC(=O)N(C)CC[NH]	CSCC(=O)N(C)CC[NH-]	32.0
CS[CH]C(=O)N(C)CCc1ccccc1	CS[CH-]C(=O)N(C)CCc1ccccc1	39.4
CS[CH]C(=O)N(C)CCN	CS[CH-]C(=O)N(C)CCN	41.6
CS[CH]C(=O)N(C)Cc1ccc(F)cc1	CS[CH-]C(=O)N(C)Cc1ccc(F)cc1	43.3
CSCN(C)C(=O)[CH]C(C)(C)C	CSCN(C)C(=O)[CH-]C(C)(C)C	43.8
[CH2]C(=O)NCN(C)C(=O)CSC	[CH2-]C(=O)NCN(C)C(=O)CSC	44.0
CS[CH]C(=O)N(C)CNC(C)=O	CS[CH-]C(=O)N(C)CNC(C)=O	44.9
CS[CH]C(=O)N(C)CS	CS[CH-]C(=O)N(C)CS	46.0
CS[CH]C(=O)N(C)CSC	CS[CH-]C(=O)N(C)CSC	46.5
CSCC(=O)N(C)[CH]C(N)=O	CSCC(=O)N(C)[CH-]C(N)=O	47.1
CS[CH]C(=O)N(C)CC(N)=O	CS[CH-]C(=O)N(C)CC(N)=O	47.4
CSCN(C)C(=O)[CH]Br	CSCN(C)C(=O)[CH-]Br	49.8
CS[CH]C(=O)N(C)CS(C)(=O)=O	CS[CH-]C(=O)N(C)CS(C)(=O)=O	49.9
[CH2]C(=O)CC(=O)N(C)CSC	[CH2-]C(=O)CC(=O)N(C)CSC	53.8
CSCC(=O)N(C)[CH]S(C)(=O)=O	CSCC(=O)N(C)[CH-]S(C)(=O)=O	55.7
CSCN(C)C(=O)[CH]B(O)O	CSCN(C)C(=O)[CH-]B(O)O	59.4
CSCC(=O)N(C)C[S]	CSCC(=O)N(C)C[S-]	61.2
[CH2]S(=O)(=O)CN(C)C(=O)CSC	[CH2-]S(=O)(=O)CN(C)C(=O)CSC	61.6
CSCN(C)C(=O)[CH]C(C)=O	CSCN(C)C(=O)[CH-]C(C)=O	62.4
CSCC(=O)N(C)C[N]C(C)=O	CSCC(=O)N(C)C[N-]C(C)=O	73.7
CSCC(=O)N(C)CC([NH])=O	CSCC(=O)N(C)CC([NH-])=O	75.4
CSCN(C)C(=O)CB([O])O	CSCN(C)C(=O)CB([O-])O	79.9